**Bonds broken and formed, computed (isolated molecules, 298.15 K, bond dissociation enthalpies in kJ/mol, from a machine-learned potential, ±1.9 kJ/mol)**

CCC(=O)CBr + [H][H] (hydrogen) -> CC (ethane) + O=CCBr
Broken: C-C in CCC(=O)CBr 348, H-H in [H][H] (hydrogen) 435
Formed: C-H in CC (ethane) 423, C-H in O=CCBr 371
ΔH = 783 - 794 = -11 kJ/mol

CC(CN)C1CCC1 + ClCl (chlorine) -> CC(C(N)Cl)C1CCC1 + Cl (hydrogen chloride)
Broken: C-H in CC(CN)C1CCC1 386, Cl-Cl in ClCl (chlorine) 242
Formed: C-Cl in CC(C(N)Cl)C1CCC1 351, H-Cl in Cl (hydrogen chloride) 431
ΔH = 628 - 782 = -154 kJ/mol